Computed vibrations (isolated molecules, harmonic)

**CN(C)C1(OCc2ccnnc2)CCCCC1, C13H21N3O**

Frequencies (harmonic, cm-1): 19, 26, 65, 99, 112, 141, 173, 204, 215, 230, 251, 267, 280, 318, 348, 373, 379, 388, 422, 458, 459, 500, 522, 540, 572, 617, 681, 744, 761, 790, 848, 850, 858, 873, 918, 933, 948, 950, 977, 997, 1002, 1005, 1052, 1055, 1070, 1074, 1091, 1100, 1104, 1107, 1122, 1136, 1179, 1180, 1185, 1190, 1232, 1256, 1270, 1277, 1295, 1302, 1316, 1317, 1323, 1361, 1374, 1374, 1390, 1391, 1402, 1424, 1442, 1471, 1478, 1485, 1489, 1491, 1497, 1502, 1506, 1511, 1515, 1518, 1527, 1600, 1639, 2955, 2972, 2994, 3016, 3032, 3039, 3042, 3046, 3052, 3078, 3082, 3083, 3087, 3089, 3096, 3101, 3138, 3141, 3166, 3188, 3220
Zero-point energy: 875.4 kJ/mol
Entropy at 298.15 K (vibrations below 60 cm^-1 counted as 60): 527.6 J/(mol K)
Rotational constants (GHz): 0.803, 0.272, 0.246

**N#Cc1cccc2cc(N)[nH]c12, C9H7N3**

Frequencies (harmonic, cm-1): 106, 121, 136, 217, 248, 286, 325, 398, 419, 429, 460, 539, 562, 596, 602, 626, 650, 714, 752, 757, 779, 804, 883, 912, 978, 1015, 1022, 1077, 1118, 1182, 1200, 1249, 1266, 1318, 1364, 1392, 1473, 1497, 1534, 1612, 1638, 1659, 1681, 2271, 3189, 3203, 3216, 3256, 3544, 3648, 3656
Zero-point energy: 380.3 kJ/mol
Entropy at 298.15 K (vibrations below 60 cm^-1 counted as 60): 401.1 J/(mol K)
Rotational constants (GHz): 1.420, 0.886, 0.546